Enthalpies of isomers (calculated, isolated molecules, 298.15 K)

C12H22N2OS (±0.03 eV):

isomer	enthalpy above the lowest of these (eV)
NN(CC(=O)[C@@H]1CCCS1)C1CCCCC1	1.701
CC(C)(C)[C@@H]1NC[C@@]2(C(N)=O)CCC[C@H]2S1	0.000

C11H14OS (±0.02 eV):

isomer	enthalpy above the lowest of these (eV)
Cc1ccc([C@@H](CS)CC=O)cc1	0.122
CC(=O)CCSCc1ccccc1	0.000
O=CC[C@@H](S)CCc1ccccc1	0.208
CSC[C@@H](C=O)Cc1ccccc1	0.334
C=CCC[C@@H](CC=O)c1cccs1	1.048
Cc1ccc(C[C@@H](S)CC=O)cc1	0.090
CS[C@@H](CC=O)Cc1ccccc1	0.294
O=CC[C@@H](CC1CC1)c1cccs1	1.320

C14H14S (±0.03 eV):

isomer	enthalpy above the lowest of these (eV)
C=C(C)c1ccc(Cc2ccccc2)s1	0.593
C=CCc1ccc(Cc2ccccc2)s1	0.815
Cc1ccc([C@@H](S)c2ccccc2)cc1	0.000
C#C[C@@H](C=C)S/C=C/c1ccc(C)cc1	2.980
CSC(c1ccccc1)c1ccccc1	0.107

C6H12NO3P (±0.009 eV):

isomer	enthalpy above the lowest of these (eV)
CO/C=N/OC(=O)CP(C)C	0.000
CO/C=N\OC(=O)CP(C)C	0.145